Reaction enthalpies from bond strengths, computed (gas phase, 298.15 K, bond dissociation enthalpies in kJ/mol, machine-learned potential, ±2 kJ/mol)

O=CCNCC1CC1 + methane, C -> CCNCC=O + cyclopropane, C1CC1: ΔH 22 kJ/mol
  broken: C-C in O=CCNCC1CC1 383, C-H in methane, C 438
  formed: C-C in CCNCC=O 344, C-H in cyclopropane, C1CC1 455

O=CCNCCl + chlorine, ClCl -> ClCNCCl + O=CCl: ΔH -108 kJ/mol
  broken: C-C in O=CCNCCl 325, Cl-Cl in chlorine, ClCl 242
  formed: C-Cl in ClCNCCl 328, C-Cl in O=CCl 347

O=CCNC[N+](=O)[O-] + chlorine, ClCl -> O=CCl + O=[N+]([O-])CNCCl: ΔH -114 kJ/mol
  broken: C-C in O=CCNC[N+](=O)[O-] 325, Cl-Cl in chlorine, ClCl 242
  formed: C-Cl in O=CCl 347, C-Cl in O=[N+]([O-])CNCCl 334